Computed bond lengths and angles (gas phase, atoms numbered as in the SMILES, hydrogens last)

CC(C)/C=C(\CC#N)C1CC1:

bond: length (Å)
- C1-C2: 1.528
- C2-C3: 1.529
- C2-C4: 1.499
- C4=C5: 1.337
- C5-C6: 1.513
- C6-C7: 1.466
- C7#N8: 1.156
- C5-C9: 1.487
- C9-C10: 1.496
- C10-C11: 1.505
- C11-C9: 1.509

angle: value (degrees)
- C1-C2-C3: 110.5
- C1-C2-C4: 110.0
- C3-C2-C4: 109.8
- C2-C4-C5: 129.0
- C4-C5-C6: 123.5
- C4-C5-C9: 123.0
- C6-C5-C9: 113.6
- C5-C6-C7: 111.2
- C6-C7-N8: 178.8
- C5-C9-C10: 122.1
- C5-C9-C11: 119.0
- C10-C9-C11: 60.1
- C9-C10-C11: 60.4
- C10-C11-C9: 59.5

CC(C)/C=C(/CC(=O)O)C1CC1:

bond: length (Å)
- C1-C2: 1.527
- C2-C3: 1.528
- C2-C4: 1.498
- C4=C5: 1.338
- C5-C6: 1.502
- C6-C7: 1.507
- C7=O8: 1.202
- C7-O9: 1.351
- C5-C10: 1.492
- C10-C11: 1.508
- C11-C12: 1.502
- C12-C10: 1.502

angle: value (degrees)
- C1-C2-C3: 110.4
- C1-C2-C4: 110.5
- C3-C2-C4: 109.5
- C2-C4-C5: 127.7
- C4-C5-C6: 120.0
- C4-C5-C10: 124.4
- C6-C5-C10: 115.6
- C5-C6-C7: 112.9
- C6-C7-O8: 126.5
- C6-C7-O9: 111.1
- O8-C7-O9: 122.4
- C5-C10-C11: 119.1
- C5-C10-C12: 121.6
- C11-C10-C12: 59.9

CC(C)/C=C(\CC(=O)O)C1CC1:

bond: length (Å)
- C1-C2: 1.527
- C2-C3: 1.529
- C2-C4: 1.499
- C4=C5: 1.336
- C5-C6: 1.505
- C6-C7: 1.509
- C7=O8: 1.202
- C7-O9: 1.351
- C5-C10: 1.487
- C10-C11: 1.512
- C11-C12: 1.505
- C12-C10: 1.497

angle: value (degrees)
- C1-C2-C3: 110.8
- C1-C2-C4: 110.5
- C3-C2-C4: 109.5
- C2-C4-C5: 127.3
- C4-C5-C6: 122.9
- C4-C5-C10: 122.9
- C6-C5-C10: 114.2
- C5-C6-C7: 113.4
- C6-C7-O8: 126.7
- C6-C7-O9: 110.9
- O8-C7-O9: 122.4
- C5-C10-C11: 118.9
- C5-C10-C12: 122.2
- C11-C10-C12: 60.0

CC(C)/C=C(\N)C1CC1:

bond: length (Å)
- C1-C2: 1.525
- C2-C3: 1.530
- C2-C4: 1.503
- C4=C5: 1.341
- C5-N6: 1.402
- C5-C7: 1.484
- C7-C8: 1.495
- C8-C9: 1.504
- C9-C7: 1.512

angle: value (degrees)
- C1-C2-C3: 110.7
- C1-C2-C4: 110.7
- C3-C2-C4: 111.3
- C2-C4-C5: 124.7
- C4-C5-N6: 123.5
- C4-C5-C7: 123.7
- N6-C5-C7: 112.6
- C5-C7-C8: 121.6
- C5-C7-C9: 118.7
- C8-C7-C9: 60.0
- C7-C8-C9: 60.5
- C8-C9-C7: 59.4

CC(C)/C=C(/OC(F)(F)F)C1CC1:

bond: length (Å)
- C1-C2: 1.528
- C2-C3: 1.528
- C2-C4: 1.499
- C4=C5: 1.332
- C5-O6: 1.414
- O6-C7: 1.342
- C7-F8: 1.336
- C7-F9: 1.334
- C7-F10: 1.324
- C5-C11: 1.472
- C11-C12: 1.509
- C12-C13: 1.496
- C13-C11: 1.511

angle: value (degrees)
- C1-C2-C3: 110.6
- C1-C2-C4: 110.1
- C3-C2-C4: 109.8
- C2-C4-C5: 126.2
- C4-C5-O6: 120.0
- C4-C5-C11: 128.5
- O6-C5-C11: 111.4
- C5-O6-C7: 117.9
- O6-C7-F8: 113.2
- O6-C7-F9: 112.9
- O6-C7-F10: 107.7
- F8-C7-F9: 106.9
- F8-C7-F10: 107.6
- F9-C7-F10: 108.4